Electron affinities of radicals, calculated (gas phase, 298.15 K, ±2 kJ/mol)

{"radical": "CC(=O)OCOC(=O)[C](N)N", "anion": "CC(=O)OCOC(=O)[C-](N)N", "electron_affinity_kj_per_mol": 98.7}
{"radical": "COc1ccc([C](N)C(=O)NCN(C)C)cc1", "anion": "COc1ccc([C-](N)C(=O)NCN(C)C)cc1", "electron_affinity_kj_per_mol": 136.1}
{"radical": "CC(=O)CCNC(=O)[C](N)c1ccc(F)cc1", "anion": "CC(=O)CCNC(=O)[C-](N)c1ccc(F)cc1", "electron_affinity_kj_per_mol": 144.9}
{"radical": "CC(=O)OCOC(=O)C([NH])N", "anion": "CC(=O)OCOC(=O)C([NH-])N", "electron_affinity_kj_per_mol": 161.9}
{"radical": "COc1ccc(C([NH])C(=O)NCN(C)C)cc1", "anion": "COc1ccc(C([NH-])C(=O)NCN(C)C)cc1", "electron_affinity_kj_per_mol": 176.1}
{"radical": "CC(=O)CCNC(=O)C([NH])c1ccc(F)cc1", "anion": "CC(=O)CCNC(=O)C([NH-])c1ccc(F)cc1", "electron_affinity_kj_per_mol": 202.7}
{"radical": "C=C[C]1CCC(C(F)F)C1=O", "anion": "C=C[C-]1CCC(C(F)F)C1=O", "electron_affinity_kj_per_mol": 209.6}
{"radical": "[CH2]C(=O)OCOC(=O)C(N)N", "anion": "[CH2-]C(=O)OCOC(=O)C(N)N", "electron_affinity_kj_per_mol": 218.7}
{"radical": "C#Cc1cccc([N]CF)c1", "anion": "C#Cc1cccc([N-]CF)c1", "electron_affinity_kj_per_mol": 222.0}
{"radical": "[O]C(c1ccccc1)C1CCCc2ccccc21", "anion": "[O-]C(c1ccccc1)C1CCCc2ccccc21", "electron_affinity_kj_per_mol": 240.2}
{"radical": "C=CC1CC[C](C(F)F)C1=O", "anion": "C=CC1CC[C-](C(F)F)C1=O", "electron_affinity_kj_per_mol": 245.8}
{"radical": "CC(=O)[CH]CNC(=O)C(N)c1ccc(F)cc1", "anion": "CC(=O)[CH-]CNC(=O)C(N)c1ccc(F)cc1", "electron_affinity_kj_per_mol": 255.3}
{"radical": "[CH2]C(=O)CCNC(=O)C(N)c1ccc(F)cc1", "anion": "[CH2-]C(=O)CCNC(=O)C(N)c1ccc(F)cc1", "electron_affinity_kj_per_mol": 258.8}
{"radical": "COc1ccc(C(N)C(=O)[N]CN(C)C)cc1", "anion": "COc1ccc(C(N)C(=O)[N-]CN(C)C)cc1", "electron_affinity_kj_per_mol": 298.2}
{"radical": "CC(CC[S])P(=O)(O)O", "anion": "CC(CC[S-])P(=O)(O)O", "electron_affinity_kj_per_mol": 301.0}
{"radical": "[C]#Cc1cccc(NCF)c1", "anion": "[C-]#Cc1cccc(NCF)c1", "electron_affinity_kj_per_mol": 312.0}
{"radical": "CC(=O)CC[N]C(=O)C(N)c1ccc(F)cc1", "anion": "CC(=O)CC[N-]C(=O)C(N)c1ccc(F)cc1", "electron_affinity_kj_per_mol": 326.4}
{"radical": "CC(CCS)P([O])(=O)O", "anion": "CC(CCS)P(=O)([O-])O", "electron_affinity_kj_per_mol": 436.7}